Computed bond lengths and angles (gas phase, atoms numbered as in the SMILES, hydrogens last)

**O=C(O)[C@@H]1CCC[C@@H](O)N1**

bond     length (Å)
O1=C2    1.204
C2-O3    1.346
C2-C4    1.508
C4-C5    1.524
C5-C6    1.526
C6-C7    1.525
C7-C8    1.519
C8-O9    1.433
C8-N10   1.437
N10-C4   1.451
O3-H11   0.966
C4-H12   1.102
C5-H13   1.088
C5-H14   1.092
C6-H15   1.092
C6-H16   1.090
C7-H17   1.089
C7-H18   1.090
C8-H19   1.092
O9-H20   0.960
N10-H21  1.011

angle      value (degrees)
O1-C2-O3   122.7
O1-C2-C4   124.8
O3-C2-C4   112.5
C2-C4-C5   114.5
C2-C4-N10  108.3
C5-C4-N10  109.2
C4-C5-C6   108.9
C5-C6-C7   111.0
C6-C7-C8   111.1
C7-C8-O9   106.3
C7-C8-N10  109.6
O9-C8-N10  114.2
C8-N10-C4  113.9

**O=C(O)[C@@H]1CCC[C@H](O)N1**

bond     length (Å)
O1=C2    1.207
C2-O3    1.343
C2-C4    1.526
C4-C5    1.527
C5-C6    1.524
C6-C7    1.524
C7-C8    1.517
C8-O9    1.427
C8-N10   1.446
N10-C4   1.450
O3-H11   0.966
C4-H12   1.095
C5-H13   1.091
C5-H14   1.088
C6-H15   1.091
C6-H16   1.090
C7-H17   1.091
C7-H18   1.089
C8-H19   1.092
O9-H20   0.961
N10-H21  1.011

angle      value (degrees)
O1-C2-O3   122.2
O1-C2-C4   124.5
O3-C2-C4   113.1
C2-C4-C5   114.9
C2-C4-N10  112.8
C5-C4-N10  110.1
C4-C5-C6   111.7
C5-C6-C7   110.2
C6-C7-C8   110.1
C7-C8-O9   105.8
C7-C8-N10  110.2
O9-C8-N10  114.7
C8-N10-C4  115.8

**CC(=O)[SiH2]CB(O)O**

bond     length (Å)
C1-C2    1.504
C2=O3    1.225
C2-Si4   1.928
Si4-C5   1.853
C5-B6    1.578
B6-O7    1.364
B6-O8    1.358
C1-H9    1.087
C1-H10   1.092
C1-H11   1.091
Si4-H12  1.478
Si4-H13  1.479
C5-H14   1.090
C5-H15   1.094
O7-H16   0.960
O8-H17   0.969

angle      value (degrees)
C1-C2-O3   120.3
C1-C2-Si4  119.8
O3-C2-Si4  119.9
C2-Si4-C5  108.8
Si4-C5-B6  114.2
C5-B6-O7   118.1
C5-B6-O8   123.2
O7-B6-O8   118.7

**c1ccc(NCc2ccc3cnnnc3c2)cc1**

bond     length (Å)
C1:C2    1.393
C2:C3    1.385
C3:C4    1.400
C4-N5    1.397
N5-C6    1.445
C6-C7    1.514
C7:C8    1.417
C8:C9    1.372
C9:C10   1.411
C10:C11  1.409
C11:N12  1.309
N12:N13  1.372
N13:N14  1.285
N14:C15  1.372
C15:C16  1.409
C4:C17   1.396
C17:C18  1.393
C18:C1   1.387
C16:C7   1.374
C15:C10  1.399
C1-H19   1.080
C2-H20   1.081
C3-H21   1.083
N5-H22   1.005
C6-H23   1.091
C6-H24   1.096
C8-H25   1.081
C9-H26   1.082
C11-H27  1.084
C16-H28  1.082
C17-H29  1.080
C18-H30  1.081

angle       value (degrees)
C2-C1-C18   119.0
C1-C2-C3    120.5
C2-C3-C4    120.6
C3-C4-N5    119.0
C3-C4-C17   118.9
N5-C4-C17   122.1
C4-N5-C6    120.0
N5-C6-C7    113.5
C6-C7-C8    120.1
C6-C7-C16   120.0
C8-C7-C16   119.9
C7-C8-C9    121.1
C8-C9-C10   119.3
C9-C10-C11  125.8

**C=Cc1cnccc1S**

bond    length (Å)
C1=C2   1.336
C2-C3   1.468
C3:C4   1.398
C4:N5   1.330
N5:C6   1.337
C6:C7   1.386
C7:C8   1.393
C8-S9   1.758
C8:C3   1.401
C1-H10  1.081
C1-H11  1.080
C2-H12  1.085
C4-H13  1.083
C6-H14  1.082
C7-H15  1.081
S9-H16  1.336

angle     value (degrees)
C1-C2-C3  124.4
C2-C3-C4  121.1
C2-C3-C8  121.8
C4-C3-C8  117.0
C3-C4-N5  125.2
C4-N5-C6  116.5
N5-C6-C7  123.8
C6-C7-C8  119.0
C7-C8-S9  122.4
C7-C8-C3  118.5
S9-C8-C3  119.1

**C#CC/C=C\c1cccc(SC)c1**

bond     length (Å)
C1#C2    1.206
C2-C3    1.464
C3-C4    1.507
C4=C5    1.338
C5-C6    1.472
C6:C7    1.395
C7:C8    1.391
C8:C9    1.386
C9:C10   1.399
C10-S11  1.758
S11-C12  1.796
C10:C13  1.393
C13:C6   1.400
C1-H14   1.062
C3-H15   1.090
C3-H16   1.091
C4-H17   1.083
C5-H18   1.084
C7-H19   1.082
C8-H20   1.081
C9-H21   1.082
C12-H22  1.088
C12-H23  1.088
C12-H24  1.087
C13-H25  1.080

angle        value (degrees)
C1-C2-C3     178.7
C2-C3-C4     112.5
C3-C4-C5     126.0
C4-C5-C6     126.9
C5-C6-C7     119.5
C5-C6-C13    121.3
C7-C6-C13    119.2
C6-C7-C8     120.1
C7-C8-C9     120.5
C8-C9-C10    120.0
C9-C10-S11   116.6
C9-C10-C13   119.5
S11-C10-C13  123.9
C10-S11-C12  102.7